# Bonds broken and formed, computed (isolated molecules, 298.15 K, bond dissociation enthalpies in kJ/mol, machine-learned potential, ±2 kJ/mol)

CN(CC=O)C(=O)CF + C -> CC=O + CN(C)C(=O)CF: ΔH 13 kJ/mol
  broken: C-C in CN(CC=O)C(=O)CF 318, C-H in C 438
  formed: C-C in CC=O 353, C-H in CN(C)C(=O)CF 390